Deprotonation enthalpies (computed, isolated molecules, 298.15 K, from a machine-learned potential, ±0.5 kcal/mol):

CN(C)c1ccc(C(=O)O)o1

ion formed: atom | deprotonation enthalpy (kcal/mol)
CN(C)c1ccc(C(=O)[O-])o1: O | 342.5

CC(C)(O)CC(N)=O

CC(C)(O)CC([NH-])=O: N | 350.0
CC(C)([O-])CC(N)=O: O | 355.1
CC(C)(O)[CH-]C(N)=O: C | 366.3

CC(=O)COc1cccc(S(C)(=O)=O)c1

CC(=O)[CH-]Oc1cccc(S(C)(=O)=O)c1: C | 345.5
[CH2-]C(=O)COc1cccc(S(C)(=O)=O)c1: C | 348.1
[CH2-]S(=O)(=O)c1cccc(OCC(C)=O)c1: C | 360.1

C#CCC(=C)O

C#CCC(=C)[O-]: O | 351.8
[C-]#CCC(=C)O: C | 367.2

CC(C)C=CC=NB(O)O

CC(C)C=CC=NB([O-])O: O | 357.3

CC(C)CC(=O)c1cccc(N)c1

CC(C)CC(=O)c1cccc([NH-])c1: N | 360.0
CC(C)[CH-]C(=O)c1cccc(N)c1: C | 360.4

CC1(NO)CCCCC1

CC1(N[O-])CCCCC1: O | 376.0
CC1([N-]O)CCCCC1: N | 385.5

CSCC(=O)CCN

CS[CH-]C(=O)CCN: C | 353.4
CSCC(=O)[CH-]CN: C | 358.2
CSCC(=O)CC[NH-]: N | 383.1